Enthalpies of isomers of C6H7ClO, calculated (isolated molecules, 298.15 K, machine-learned potential, ±0.8 kJ/mol):

| isomer | ΔH relative to the lowest isomer listed (kJ/mol) |
| --- | --- |
| C#C/C=C(/O)CCCl | 12.6 |
| C#C/C=C(\O)CCCl | 0.0 |